# Calculated bond strengths of CCCNS(=O)(=O)CC1CC1 (isolated molecules, 298.15 K, machine-learned potential, ±0.02 eV)

bond: radicals formed; bond dissociation enthalpy (eV)
C-C: [CH3] + [CH2]CNS(=O)(=O)CC1CC1; 3.913
C-C: [CH2]C + [CH2]NS(=O)(=O)CC1CC1; 3.695
C-N: [CH2]CC + [NH]S(=O)(=O)CC1CC1; 3.849
N-S: CCC[NH] + O=[S](=O)CC1CC1; 3.226
C-S: CCCN[S](=O)=O + [CH2]C1CC1; 3.130
C-C: [CH2]S(=O)(=O)NCCC + [CH]1CC1; 4.411
C-H: [CH2]CCNS(=O)(=O)CC1CC1 + [H]; 4.378
C-H: C[CH]CNS(=O)(=O)CC1CC1 + [H]; 4.303
C-H: CC[CH]NS(=O)(=O)CC1CC1 + [H]; 4.069
N-H: CCC[N]S(=O)(=O)CC1CC1 + [H]; 4.320
C-H: CCCNS(=O)(=O)[CH]C1CC1 + [H]; 4.222
C-H: CCCNS(=O)(=O)C[C]1CC1 + [H]; 4.652
C-H: CCCNS(=O)(=O)CC1[CH]C1 + [H]; 4.733